## Calculated bond dissociation enthalpies of C#CCOC(=O)NCCc1ccccc1 (isolated molecules, 298.15 K, from a machine-learned potential, ±0.03 eV)

bond: radicals formed, bond dissociation enthalpy (eV)
C-C: [C]#C + [CH2]OC(=O)NCCc1ccccc1, 5.239
C-O: C#C[CH2] + [O]C(=O)NCCc1ccccc1, 3.231
C-O: C#CC[O] + O=[C]NCCc1ccccc1, 4.320
C-N: C#CCO[C]=O + [NH]CCc1ccccc1, 4.487
C-N: C#CCOC([NH])=O + [CH2]Cc1ccccc1, 4.276
C-C: C#CCOC(=O)N[CH2] + [CH2]c1ccccc1, 3.167
C-C: C#CCOC(=O)NC[CH2] + [c]1ccccc1, 4.536
C-H: [C]#CCOC(=O)NCCc1ccccc1 + [H], 5.788
C-H: C#C[CH]OC(=O)NCCc1ccccc1 + [H], 3.764
N-H: C#CCOC(=O)[N]CCc1ccccc1 + [H], 4.713
C-H: C#CCOC(=O)N[CH]Cc1ccccc1 + [H], 4.089
C-H: C#CCOC(=O)NC[CH]c1ccccc1 + [H], 3.930
C-H: C#CCOC(=O)NCCc1[c]cccc1 + [H], 4.875
C-H: C#CCOC(=O)NCCc1c[c]ccc1 + [H], 4.881
C-H: C#CCOC(=O)NCCc1cc[c]cc1 + [H], 4.898